Calculated deprotonation enthalpies (isolated molecules, 298.15 K, machine-learned potential, ±1.9 kJ/mol)

**OB(O)C1CCOC1**

ion formed: atom | deprotonation enthalpy (kJ/mol)
[O-]B(O)C1CCOC1: O | 1482.9

**OB(O)C1CCOO1**

[O-]B(O)C1CCOO1: O | 1472.7

**OB(O)C1CSCO1**

[O-]B(O)C1CSCO1: O | 1466.1